Ge12Si14H32: pieces of the silicon-germanium lattice with hydrogen on every open bond (±0.005 eV), calculated

isomer,length × width × height (Å),relative energy (eV)
A,10.6 × 10.3 × 8.8,0.00
B,14.0 × 8.4 × 7.1,0.07
C,14.2 × 8.6 × 6.4,0.13

Isomer A (Å):
atom,x,y,z
Ge,-4.126,-1.417,1.392
Si,-2.746,-5.478,-0.010
Si,-2.746,-2.761,2.773
Si,-2.764,-0.056,0.012
Ge,-1.370,-6.822,-1.392
Ge,-1.385,-4.146,1.405
Ge,-1.383,-1.424,-1.346
Ge,-1.368,-1.400,4.144
Ge,-1.378,1.330,1.349
Si,-0.015,-8.215,-0.035
Si,-0.001,-5.443,-2.746
Si,0.007,-5.519,2.751
Si,-0.006,-2.770,0.044
Si,-0.012,-2.771,5.522
Si,-0.009,-0.103,-2.751
Si,-0.027,-0.022,2.754
Si,-0.001,2.672,-0.038
Ge,1.363,-6.873,1.351
Ge,1.374,-4.120,-1.341
Ge,1.346,-4.143,4.145
Ge,1.368,-1.393,1.409
Ge,1.355,1.280,-1.395
Si,2.754,-5.487,0.019
Si,2.726,-2.779,2.779
Si,2.729,-0.061,-0.007
Ge,4.110,-4.124,1.403
H,-5.018,-2.307,0.526
H,-5.030,-0.540,2.258
H,-3.602,-4.596,-0.837
H,-3.624,-6.334,0.821
H,-3.583,-3.634,3.635
H,-3.610,0.806,-0.852
H,-2.248,-7.700,-2.289
H,-2.262,-2.358,-2.189
H,-2.262,-0.504,5.011
H,-2.270,2.221,2.223
H,0.826,-9.082,-0.892
H,-0.874,-9.079,0.807
H,0.838,-6.283,-3.631
H,-0.844,-4.566,-3.591
H,-0.853,-6.390,3.594
H,0.845,-1.928,6.387
H,-0.870,-3.613,6.388
H,0.838,-0.979,-3.593
H,-0.847,0.735,-3.639
H,0.831,0.848,3.598
H,0.859,3.537,0.801
H,-0.844,3.538,-0.894
H,2.249,-7.764,2.231
H,2.253,-3.186,-2.185
H,2.238,-5.040,5.013
H,2.236,2.159,-2.290
H,3.604,-6.346,-0.843
H,3.562,-1.908,3.645
H,3.607,0.797,0.822
H,3.585,-0.945,-0.832
H,5.013,-5.000,2.271
H,5.002,-3.232,0.539